Vibrations, calculated (isolated molecules, harmonic)

CO[C@@H]1C[C@@H]([C@H](CC=O)c2ccccc2Br)[C@@H](O)CC[C@@H]1F, C17H22BrFO3:

Frequencies (harmonic, cm-1): 27, 34, 42, 55, 70, 86, 103, 105, 122, 135, 138, 157, 181, 188, 204, 218, 227, 257, 282, 293, 299, 311, 332, 350, 359, 369, 414, 442, 454, 491, 539, 581, 600, 633, 666, 680, 708, 730, 731, 748, 756, 789, 825, 861, 876, 889, 906, 915, 935, 960, 989, 997, 1013, 1030, 1034, 1043, 1045, 1071, 1080, 1085, 1114, 1131, 1137, 1155, 1162, 1179, 1182, 1189, 1205, 1217, 1224, 1238, 1245, 1261, 1271, 1291, 1303, 1306, 1329, 1332, 1348, 1354, 1365, 1380, 1388, 1405, 1412, 1417, 1422, 1427, 1430, 1447, 1471, 1474, 1484, 1488, 1492, 1502, 1505, 1508, 1520, 1615, 1639, 1781, 2916, 2991, 2999, 3012, 3035, 3040, 3046, 3056, 3060, 3067, 3078, 3082, 3084, 3094, 3097, 3110, 3140, 3184, 3195, 3205, 3214, 3833
Zero-point energy: 229.8 kcal/mol
Entropy at 298.15 K (vibrations below 60 cm^-1 counted as 60): 650.6 J/(mol K)
Rotational constants (GHz): 0.322, 0.155, 0.149

CO[C@@H]1C[C@@H]([C@H](CC=O)c2ccccc2Br)[C@H](O)CC[C@@H]1F, C17H22BrFO3:

Frequencies (harmonic, cm-1): 24, 32, 43, 57, 77, 86, 93, 115, 129, 140, 158, 166, 176, 206, 233, 240, 257, 272, 274, 290, 301, 330, 332, 384, 397, 409, 461, 465, 481, 514, 552, 591, 611, 652, 656, 667, 698, 718, 743, 755, 756, 788, 822, 851, 876, 879, 919, 924, 940, 964, 985, 998, 1021, 1028, 1044, 1050, 1066, 1071, 1084, 1087, 1104, 1114, 1139, 1150, 1164, 1178, 1184, 1187, 1202, 1220, 1223, 1234, 1241, 1252, 1276, 1303, 1306, 1323, 1326, 1343, 1349, 1362, 1370, 1375, 1387, 1390, 1400, 1414, 1418, 1425, 1432, 1458, 1473, 1478, 1485, 1488, 1500, 1507, 1510, 1512, 1516, 1615, 1640, 1784, 2918, 2998, 3010, 3017, 3024, 3027, 3029, 3043, 3062, 3064, 3072, 3077, 3079, 3083, 3094, 3115, 3148, 3172, 3192, 3205, 3215, 3703
Zero-point energy: 230.2 kcal/mol
Entropy at 298.15 K (vibrations below 60 cm^-1 counted as 60): 640.4 J/(mol K)
Rotational constants (GHz): 0.363, 0.150, 0.140